Relaxed molecules, calculated positions (Å). Atoms in the order of the SMILES, hydrogens last

## C[Si](C)(C)[C@@H]1N[C@@H]1c1ccccc1

atom x y z
C1 2.20 -0.78 -1.26
Si2 1.73 0.11 0.32
C3 3.28 0.67 1.21
C4 0.75 -1.02 1.43
C5 0.79 1.66 -0.14
N6 -0.19 2.20 0.86
C7 -0.67 1.75 -0.44
C8 -1.56 0.55 -0.46
C9 -1.61 -0.25 -1.60
C10 -2.42 -1.38 -1.63
C11 -3.19 -1.72 -0.52
C12 -3.14 -0.92 0.61
C13 -2.33 0.21 0.65
H14 1.32 -1.16 -1.77
H15 2.86 -1.62 -1.05
H16 2.73 -0.11 -1.95
H17 3.02 1.21 2.12
H18 3.90 -0.18 1.49
H19 3.88 1.33 0.58
H20 1.40 -1.79 1.84
H21 -0.07 -1.51 0.90
H22 0.32 -0.46 2.26
H23 1.38 2.41 -0.66
H24 -0.14 3.21 0.86
H25 -0.95 2.52 -1.16
H26 -1.01 0.01 -2.46
H27 -2.45 -2.00 -2.52
H28 -3.81 -2.60 -0.54
H29 -3.74 -1.18 1.48
H30 -2.27 0.83 1.53

## O=C/C=C\[C@@H](O)[C@H]1CO1

atom x y z
O1 -0.56 -0.61 -2.32
C2 -1.64 -0.92 -1.86
C3 -2.02 -0.76 -0.45
C4 -1.33 -0.03 0.43
C5 -0.06 0.73 0.17
O6 0.08 1.79 1.10
C7 1.14 -0.20 0.25
C8 2.46 0.31 0.57
O9 1.66 -0.34 1.58
H10 -2.42 -1.35 -2.52
H11 -2.95 -1.24 -0.14
H12 -1.70 0.05 1.45
H13 -0.09 1.17 -0.83
H14 0.47 1.40 1.89
H15 1.05 -1.12 -0.31
H16 3.33 -0.25 0.26
H17 2.59 1.38 0.73

## N#CCc1ccc(Cl)o1

atom x y z
N1 2.92 -1.50 1.24
C2 2.07 -0.71 1.30
C3 0.99 0.27 1.38
C4 0.02 0.14 0.25
C5 -0.80 -0.85 -0.17
C6 -1.49 -0.34 -1.33
C7 -1.02 0.91 -1.50
Cl8 -1.37 2.11 -2.64
O9 -0.10 1.24 -0.55
H10 0.49 0.15 2.34
H11 1.42 1.27 1.36
H12 -0.90 -1.83 0.27
H13 -2.22 -0.84 -1.94